Geometry, calculated (isolated molecules, Å, at the energy minimum)

43
C13H25N3OS
H -1.714 1.819 -3.149
C -0.945 1.241 -1.222
H 0.890 3.046 -0.905
N -1.967 -2.306 2.048
C -0.168 -1.113 -0.975
C -1.455 -0.025 1.394
C 0.841 -1.861 -1.833
H -1.541 0.002 2.480
H 2.617 2.811 -0.736
H 1.756 -0.916 1.234
H -0.635 0.433 -3.224
C 0.899 -0.492 1.769
H -1.241 -2.161 2.743
H 1.708 -2.172 -1.259
C 1.513 0.978 -0.960
H 2.338 1.930 1.534
C 0.147 0.369 -0.531
O 0.751 -0.725 2.950
H -2.212 0.647 0.998
H 1.581 3.507 1.421
C -0.048 0.450 1.014
H 1.539 0.983 -2.047
N -2.015 -3.683 1.654
H -2.528 -1.532 0.227
N -0.450 -1.905 0.221
C -0.802 1.393 -2.734
H 1.188 -1.255 -2.669
H 0.357 -2.749 -2.245
H 3.823 0.742 -1.344
H 0.018 2.055 -3.007
H -0.647 2.509 1.243
H -1.145 -4.149 1.884
H 0.154 1.824 2.641
H -1.906 0.769 -1.023
H -1.085 -1.046 -1.578
H -0.579 -2.875 -0.046
C 1.647 2.414 -0.435
S 3.046 0.059 -0.494
C -1.670 -1.466 0.908
C 0.184 1.872 1.551
H -2.745 -4.124 2.195
H -0.999 2.230 -0.773
C 1.505 2.473 1.082

Structure: CC[C@]12[C@@H](C)N[C@@H](NN)C[C@]1(C=O)CCC[C@H]2S

32
C12H18N2
C -0.794 -2.224 3.143
C 1.271 2.523 -2.167
H -0.922 -0.573 -1.607
H -0.033 -2.312 -0.069
C -0.305 -1.344 0.373
H -1.221 3.452 -3.925
C -1.728 -1.486 0.929
H -2.802 -2.600 2.432
H -1.929 1.633 -2.348
H 1.201 4.077 -3.758
H 0.943 -3.044 2.181
H -1.555 -3.518 1.604
N 0.358 0.751 -0.671
C -1.789 -2.538 2.031
H -2.423 -1.734 0.123
H 1.315 -1.827 3.388
C 2.676 2.509 -1.662
H 1.686 -0.936 1.084
C -0.301 -0.336 -0.734
H 0.428 -0.042 1.903
C 0.216 1.676 -1.717
H 3.221 3.385 -2.007
C -0.920 1.992 -2.435
N -0.583 2.989 -3.309
H 3.212 1.622 -2.001
C 0.619 -2.080 2.588
H 2.689 2.497 -0.573
H -0.826 -3.000 3.909
H -2.038 -0.517 1.333
C 0.678 -1.023 1.490
C 0.741 3.314 -3.156
H -1.084 -1.286 3.627

Structure: Cc1c[nH]cc1/N=C/C1CCCCC1

16
C5H8O3
H 0.672 -2.489 -1.024
H 1.043 -2.240 0.688
H 1.393 3.036 -0.310
C 0.447 1.322 0.447
C -0.410 0.189 0.934
H -1.411 0.560 1.139
C -0.451 -0.924 -0.089
O 1.646 1.322 0.305
C 0.796 -1.737 -0.248
H -2.448 -0.542 -0.657
O -0.309 2.393 0.144
O 0.511 3.459 -0.365
H -1.602 -1.936 -1.530
H 1.645 -1.102 -0.500
H 0.038 -0.168 1.862
C -1.561 -1.144 -0.795

Structure: C=C(C)CC(=O)OO

30
C14H13NOS
H -2.087 -2.372 -2.178
H 1.164 3.589 2.325
C -2.248 -0.728 -0.779
N -4.951 -0.701 -1.609
H -5.214 0.830 -0.264
H 3.367 -2.329 0.470
C -0.855 -0.691 -0.328
C -2.730 -1.621 -1.740
H -4.443 -2.249 -2.862
H 1.200 -1.207 1.267
C 1.867 -0.742 0.531
H 1.935 4.162 -0.121
C -4.491 0.138 -0.678
C -4.063 -1.561 -2.117
H 5.254 -1.049 1.321
C 1.382 1.451 1.780
C 0.155 -1.158 -1.074
C 1.755 0.744 0.671
H -2.871 0.878 0.516
C 1.427 2.858 1.576
C 3.257 -1.282 0.726
C -3.175 0.163 -0.236
O 1.473 -1.185 -0.772
H 4.195 0.463 1.445
C 1.830 3.182 0.312
H -0.665 -0.200 0.615
H -0.005 -1.572 -2.061
S 2.163 1.790 -0.628
C 4.289 -0.583 1.188
H 1.086 0.979 2.706

Structure: C=C[C@H](O/C=C/c1ccncc1)c1cccs1

30
C14H13NOS
C 4.405 -0.005 -0.465
H -1.513 -0.539 1.031
H -0.255 2.681 3.333
H -3.097 -1.825 -2.744
C -1.076 -0.405 -1.728
C -2.243 -1.050 0.425
S 2.660 -0.417 1.360
H -1.044 -0.613 -2.789
C -3.122 -1.771 -1.664
H 5.292 -0.090 -1.073
H 4.749 -1.613 0.996
H 3.371 1.676 -1.477
C 3.369 0.944 -0.682
C -3.296 -1.724 1.028
H 1.750 2.876 1.978
C -4.138 -2.405 -0.965
H -3.383 -1.725 2.107
O -0.053 0.868 -0.004
H 1.191 2.443 -0.473
C -0.138 0.444 -1.287
H 0.601 0.849 -1.968
H -1.050 1.622 2.039
C 4.146 -0.809 0.608
C 2.355 0.841 0.230
C -2.137 -1.061 -0.971
C 0.902 2.300 1.629
C 1.100 1.659 0.289
H -4.905 -2.951 -1.499
N -4.244 -2.394 0.367
C -0.196 2.192 2.373

Structure: C=C[C@H](O/C=C\c1ccncc1)c1cccs1

24
C9H11NO3
H 2.008 -2.303 -1.661
H 2.073 0.412 -0.613
H -1.562 3.651 1.337
O -1.174 1.752 0.611
H 0.163 -1.288 0.683
H -0.223 0.660 -1.598
C 1.663 -0.331 -1.298
C 0.149 -0.289 -1.199
H -0.048 2.866 3.470
C -0.301 2.301 2.591
C 0.082 0.956 2.273
C -0.472 0.673 1.067
C -0.436 -0.521 0.194
N 2.152 -1.649 -0.903
O -1.623 -1.821 -1.378
H 3.146 -1.617 -0.727
H -2.199 -1.782 0.586
O -0.126 -1.865 -3.041
H 1.953 -0.046 -2.313
C -1.813 -1.089 -0.155
H -2.538 -0.294 -0.331
C -1.056 2.729 1.553
H 0.687 0.288 2.860
C -0.506 -1.393 -2.007

Structure: NC[C@H]1C(=O)OC[C@@H]1c1ccco1